Heats of reaction, computed (gas phase, 298.15 K, machine-learned potential, ±3 kJ/mol):

{"reaction": "CC(C)C1CC(Cl)C(=O)O1 = O=C1OC(C2CC2)CC1Cl + hydrogen, [H][H]", "type": "reverse of the opening of the three-membered ring with hydrogen", "heat_of_reaction_kj_per_mol": 159.2}
{"reaction": "CCCC1CC([N+](=O)[O-])C(=O)O1 = O=C1OC(C2CC2)CC1[N+](=O)[O-] + hydrogen, [H][H]", "type": "reverse of the opening of the three-membered ring with hydrogen", "heat_of_reaction_kj_per_mol": 151.8}
{"reaction": "O=C1OC(CO)C(Cl)C1Br + hydrogen chloride, Cl = O=C1OC(CO)CC1Br + chlorine, ClCl", "type": "reverse of the chlorination of a saturated carbon", "heat_of_reaction_kj_per_mol": 110.2}
{"reaction": "O=C1OC(CO)CC1Cc1ccccc1Cl + hydrogen chloride, Cl = O=C1OC(CO)CC1Cc1ccccc1 + chlorine, ClCl", "type": "reverse of the chlorination of the aromatic ring", "heat_of_reaction_kj_per_mol": 125.6}
{"reaction": "O=C1OC(C(O)Cl)CC1F + hydrogen chloride, Cl = O=C1OC(CO)CC1F + chlorine, ClCl", "type": "reverse of the chlorination of a saturated carbon", "heat_of_reaction_kj_per_mol": 135.2}
{"reaction": "O=C1C=CC(CO)O1 + water, O = O=C1OC(CO)CC1O", "type": "reverse of the loss of water", "heat_of_reaction_kj_per_mol": -28.6}